Geometry, calculated (isolated molecules, Å, at the energy minimum)

**C1CCC(O[C@@H]2C[C@H]3NCC[C@H]32)C1, C11H19NO**

32
C11H19NO
C -0.5865 0.9582 1.3793
H -0.9922 0.4511 -0.7478
H 2.8665 -1.2923 -1.6477
H 1.2576 -2.0012 -3.2427
H -1.4815 3.5816 2.3270
H -3.4321 2.7454 1.4686
C -0.1798 2.4685 1.2487
C 1.1991 -2.5247 -2.2909
C -0.0067 -2.0528 -1.4419
C 0.5940 -1.4983 -0.1436
H -2.6104 2.2990 -0.0218
H -2.2953 0.9587 2.6991
C 0.2675 2.2102 -0.2067
H -0.0728 -1.6200 0.7155
C 2.4449 -2.2710 -1.4240
H -0.0246 0.3522 2.0870
O 0.9369 -0.1221 -0.2814
H 1.3410 2.2997 -0.3588
C -2.4986 2.3617 1.0630
H -0.6028 -1.2953 -1.9479
H 1.1055 -3.5870 -2.5150
H -0.6708 -2.8867 -1.2129
H 2.5614 -1.7994 0.7305
H 1.6770 -3.2821 0.3289
C -0.1591 0.7392 -0.0959
H -0.2602 2.8074 -0.9474
C 1.8985 -2.2632 0.0025
H 3.2225 -3.0168 -1.5786
N -1.3911 3.2759 1.3659
H -2.6145 0.1640 1.1516
C -2.0887 0.9929 1.6277
H 0.5950 2.8474 1.9097

Rotational constants (GHz): 2.151, 0.397, 0.383

**C1CCC(O[C@@H]2C[C@H]3OCCC[C@@H]3CCCS2)CC1, C16H28O2S**

47
C16H28O2S
H 0.9636 -2.2249 0.1391
H 3.7487 0.3216 -0.3750
C 2.7593 -1.2039 0.7579
H 4.6940 -0.2838 0.9740
C -1.9592 2.6667 0.1451
H 5.0684 -2.4268 -0.2110
H -4.4945 1.8865 0.1765
H -4.0482 1.5539 1.8388
H 3.4852 -1.1593 -2.4899
H -5.2533 -0.4314 1.4333
H -2.9972 0.5086 -1.5218
H -0.7765 1.1518 -2.0690
C -0.9771 3.1756 1.1950
C 1.8100 -1.7052 -0.3254
H 1.8201 -2.9420 -2.0676
H -2.8087 3.3501 0.0996
H 0.0024 -0.3087 0.4525
H -1.8800 0.8266 1.2490
C -2.4549 1.2396 0.4164
H -0.0258 1.3715 1.9715
H -1.4880 3.2929 2.1560
H -1.4711 2.7203 -0.8281
H -2.8916 -1.1776 1.7141
C 4.0216 -0.5845 0.1688
C -3.9376 1.1965 0.8133
H -0.8763 -0.6013 -2.0783
H 4.2696 -2.7309 -2.5360
O -2.4471 -1.0730 -0.3063
H 0.9760 2.8007 2.0212
O 1.2785 -0.6453 -1.1285
H 3.0244 -2.0639 1.3813
C -2.2498 0.2759 -0.7496
H -5.0077 -0.3317 -0.2998
H 5.6068 -1.0871 -1.2099
C 0.2366 2.2744 1.4180
C 2.5185 -2.6478 -1.2837
C 4.7218 -1.5553 -0.7765
S 1.1175 1.7557 -0.0782
H -3.7763 -2.2583 0.6363
C 3.7734 -2.0163 -1.8779
H -0.6287 4.1668 0.9000
H 2.2471 -0.4865 1.4009
C -0.8896 0.2763 -1.4315
C -4.5096 -0.2217 0.6645
C 0.3094 0.1494 -0.4934
C -3.3947 -1.2443 0.7423
H 2.7908 -3.5497 -0.7280

Rotational constants (GHz): 0.622, 0.206, 0.172

**C1CCC(O[C@@H]2C[C@H]3OCCC[C@H]3CCCS2)CC1, C16H28O2S**

47
C16H28O2S
C -1.3069 -0.2113 -0.7885
H -2.1369 1.7566 -1.0369
H -1.5186 1.0847 3.5635
H 2.3263 -4.4795 0.4190
H -3.1533 0.9566 2.9327
H -0.8090 1.3631 -2.1063
C 0.6639 -3.8323 -2.5484
C 0.1094 -2.1296 -0.7926
H 2.7244 -3.8604 -1.9422
H -0.4983 4.4138 1.4263
C -0.3883 2.2704 1.2590
C -1.7343 -0.3650 2.0189
C -0.1448 2.0671 -0.2577
H 0.8250 1.5735 -0.3799
H -0.8238 -2.6376 -0.5226
C 1.2312 -2.6526 0.0820
H -2.1028 3.0782 2.2926
O -0.0833 3.3394 -0.9010
H 1.9350 3.6064 -1.2393
H 2.1298 -2.0645 -0.1258
H 0.1937 1.4944 1.7663
H -0.2494 -4.3994 -2.3446
C 0.4139 -2.3534 -2.2661
H 1.9993 4.7889 1.2142
C 1.1358 4.0044 -0.6045
H 1.3039 -1.7699 -2.5181
C 1.4978 -4.1293 -0.1976
C -1.1588 1.2796 -1.0752
C 1.7931 -4.3682 -1.6747
H -0.6643 -0.4506 1.8282
H -1.7295 -0.6707 -1.6883
H 0.3903 3.6456 2.7339
H -0.4056 -1.9798 -2.8830
C -1.8447 2.1736 1.7390
H 1.9446 -5.4319 -1.8628
H -2.0072 -1.1802 2.6881
H 0.6197 -4.7145 0.0914
C -2.1010 0.9741 2.6429
H 0.9733 -2.4948 1.1302
H 0.9694 5.0463 -0.8733
C 1.5002 3.8799 0.8794
H -2.5326 2.1330 0.8950
H 2.1964 3.0537 1.0386
O -0.0348 -0.7349 -0.5155
S -2.5632 -0.7203 0.4516
H 0.8958 -3.9764 -3.6042
C 0.2196 3.6237 1.6566

Rotational constants (GHz): 0.532, 0.202, 0.175

**C1CCC(O[C@@H]2CCC[C@H]3CCC[C@H]32)CC1, C15H26O**

42
C15H26O
C -0.1269 -1.7019 0.0647
H -1.9267 4.2053 -0.7241
H -1.0478 -1.5243 0.6379
C -0.2443 -3.0433 -0.6331
H 0.0461 -2.6448 2.6685
H 2.2295 0.6777 -0.7006
C -2.3955 2.1298 -0.3217
C 1.8175 1.6711 -0.8713
C -0.1329 3.0441 -1.0188
H 1.7277 -4.3861 0.8159
H -3.4693 2.2387 -0.4778
C -0.3658 -4.1789 0.3793
H -2.4792 -0.0344 -0.2295
H 0.2540 1.3666 -2.3716
H -1.1013 -3.0228 -1.3069
H 0.6487 -3.1843 -1.2484
C 0.5054 3.3725 0.3411
H -1.3013 -4.0673 0.9359
C -0.4380 0.5850 -0.5278
C -1.9325 0.7456 -0.7634
H 2.4116 2.1439 -1.6547
H 2.6933 3.1956 0.4284
H -0.1616 3.0811 1.1537
H 0.3254 3.6987 -1.7661
H -1.9555 3.1693 -2.1386
C 1.0574 -1.6966 1.0225
C 0.8026 -4.1738 1.3600
C 0.9313 -2.8192 2.0490
H 1.7910 -2.8121 2.7201
H 1.9664 -1.8333 0.4295
H 1.8468 1.9370 1.2955
H -0.4217 -5.1361 -0.1403
H 0.6794 -4.9658 2.1000
H 1.1382 -0.7274 1.5193
H -0.2355 0.7175 0.5442
H -2.1258 0.6051 -1.8305
C -1.6471 3.2148 -1.0903
H 0.6792 4.4425 0.4466
H -2.2254 2.2412 0.7527
O 0.0105 -0.7010 -0.9326
C 0.3565 1.6182 -1.3130
C 1.8157 2.5522 0.3962

Rotational constants (GHz): 1.038, 0.293, 0.259

**C1CCC(O[C@@H]2NCC[C@@H]3CC[C@H]32)C1, C12H21NO**

35
C12H21NO
C -2.9522 1.7064 1.6082
H 4.0146 0.2597 -2.1027
N 0.7739 1.2028 -1.5746
H 2.6880 1.9070 -0.9310
C -3.0072 -0.4692 0.5734
H -0.7514 1.7215 1.7963
H 0.2990 2.0933 -1.5103
H -0.9476 -0.9297 1.1866
H -4.0992 0.0574 2.3757
C 1.3663 -2.1284 0.2646
H 0.6742 -2.9674 0.2640
C 2.7097 -2.2712 -0.5139
H -2.8989 2.2915 0.6882
C 2.9431 0.0739 -2.0116
C -1.6022 1.0461 1.8729
H 1.5528 -1.8054 1.2897
H -3.2021 -1.5124 0.8148
H -3.1909 -0.3352 -0.4913
H 2.3216 2.0553 -2.6517
H -3.2763 2.3651 2.4122
H 2.9298 -0.2392 0.0883
C 0.4087 0.3971 -0.4186
H 2.5904 -0.3955 -2.9315
H 0.6665 -1.3182 -1.6089
H -1.5986 0.6140 2.8769
H 3.5882 -2.6199 0.0247
C 1.0686 -0.9354 -0.6674
C -1.5396 -0.0818 0.8349
O -0.9991 0.3809 -0.4017
H 0.7838 0.8236 0.5303
C -3.8643 0.4983 1.4049
H 2.5671 -2.8695 -1.4137
C 2.2110 1.4034 -1.7862
C 2.5788 -0.7627 -0.8105
H -4.8066 0.7439 0.9187

Rotational constants (GHz): 1.425, 0.383, 0.332